A molecule relaxed and distorted, computed positions (Å). Atoms in the order of the SMILES, hydrogens last

N#C[C@@](O)(Cc1cccs1)[N+](=O)[O-]

Relaxed:
| atom | x (Å) | y (Å) | z (Å) |
| --- | --- | --- | --- |
| N1 | -3.660 | 0.990 | 1.819 |
| C2 | -2.618 | 0.962 | 1.322 |
| C3 | -1.261 | 0.901 | 0.735 |
| O4 | -0.477 | 1.946 | 1.147 |
| C5 | -0.599 | -0.446 | 1.041 |
| C6 | 0.668 | -0.649 | 0.277 |
| C7 | 0.832 | -1.414 | -0.847 |
| C8 | 2.165 | -1.401 | -1.334 |
| C9 | 2.987 | -0.625 | -0.567 |
| S10 | 2.149 | 0.097 | 0.735 |
| N11 | -1.472 | 1.000 | -0.796 |
| O12 | -1.020 | 1.994 | -1.337 |
| O13 | -2.068 | 0.089 | -1.325 |
| H14 | -0.449 | 2.586 | 0.418 |
| H15 | -1.304 | -1.239 | 0.803 |
| H16 | -0.431 | -0.451 | 2.118 |
| H17 | 0.022 | -1.967 | -1.299 |
| H18 | 2.497 | -1.942 | -2.205 |
| H19 | 4.038 | -0.433 | -0.704 |

121.3 kcal/mol higher:
| atom | x (Å) | y (Å) | z (Å) |
| --- | --- | --- | --- |
| N1 | -3.695 | 1.021 | 1.774 |
| C2 | -2.540 | 0.821 | 1.227 |
| C3 | -1.166 | 0.954 | 0.799 |
| O4 | -0.519 | 2.126 | 1.221 |
| C5 | -0.565 | -0.513 | 1.185 |
| C6 | 0.703 | -0.505 | 0.364 |
| C7 | 0.785 | -1.524 | -0.724 |
| C8 | 2.263 | -1.307 | -1.396 |
| C9 | 2.979 | -0.568 | -0.616 |
| S10 | 2.087 | 0.046 | 0.756 |
| N11 | -1.498 | 0.984 | -0.796 |
| O12 | -0.986 | 2.126 | -1.325 |
| O13 | -2.016 | 0.074 | -1.289 |
| H14 | -0.407 | 2.554 | 0.414 |
| H15 | -1.392 | -1.251 | 0.681 |
| H16 | -0.515 | -0.423 | 2.134 |
| H17 | 0.066 | -1.999 | -1.209 |
| H18 | 2.584 | -1.961 | -2.317 |
| H19 | 3.978 | -0.474 | -0.737 |